# Calculated vibrations (gas phase, harmonic)

## N#Cc1ccc([C@@H]2C=CCC[C@H]2CF)cc1, C14H14FN

Frequencies (harmonic, cm-1): 40, 44, 56, 97, 122, 147, 150, 212, 253, 261, 295, 360, 369, 409, 422, 479, 496, 545, 567, 572, 611, 656, 682, 735, 754, 762, 834, 852, 859, 871, 902, 936, 964, 973, 979, 993, 996, 1033, 1041, 1067, 1094, 1122, 1128, 1144, 1195, 1199, 1220, 1224, 1231, 1253, 1275, 1288, 1304, 1325, 1326, 1362, 1378, 1384, 1399, 1418, 1428, 1447, 1485, 1500, 1519, 1545, 1610, 1658, 1701, 2280, 3003, 3017, 3031, 3039, 3058, 3068, 3088, 3112, 3152, 3173, 3179, 3182, 3207, 3208
Zero-point energy: 6.717 eV
Entropy at 298.15 K (vibrations below 60 cm^-1 counted as 60): 494.5 J/(mol K)
Rotational constants (GHz): 1.111, 0.287, 0.249

## N#Cc1ccc([C@@H]2CCC=C[C@H]2B(O)O)cc1, C13H14BNO2

Frequencies (harmonic, cm-1): 28, 40, 47, 65, 99, 114, 154, 165, 224, 237, 268, 279, 355, 396, 408, 443, 484, 493, 516, 517, 528, 552, 571, 591, 654, 671, 674, 704, 747, 769, 817, 851, 854, 855, 888, 939, 970, 979, 987, 990, 996, 1014, 1037, 1040, 1053, 1089, 1111, 1128, 1167, 1198, 1205, 1217, 1221, 1240, 1246, 1287, 1304, 1329, 1349, 1362, 1375, 1391, 1397, 1426, 1430, 1448, 1484, 1495, 1546, 1610, 1658, 1693, 2278, 2971, 3020, 3027, 3044, 3068, 3085, 3137, 3171, 3180, 3191, 3206, 3208, 3848, 3891
Zero-point energy: 6.807 eV
Entropy at 298.15 K (vibrations below 60 cm^-1 counted as 60): 521.2 J/(mol K)
Rotational constants (GHz): 0.856, 0.268, 0.231

## N#Cc1ccc([C@@H]2CCC=C[C@H]2CO)cc1, C14H15NO

Frequencies (harmonic, cm-1): 30, 46, 56, 103, 119, 149, 156, 228, 230, 257, 288, 322, 354, 407, 411, 450, 473, 498, 508, 551, 570, 632, 654, 706, 710, 749, 771, 831, 852, 857, 868, 904, 914, 964, 976, 991, 994, 998, 1029, 1040, 1057, 1096, 1113, 1125, 1130, 1188, 1199, 1200, 1221, 1222, 1241, 1253, 1292, 1303, 1316, 1330, 1354, 1367, 1378, 1389, 1405, 1422, 1433, 1450, 1483, 1497, 1516, 1547, 1610, 1659, 1700, 2280, 2994, 3014, 3021, 3029, 3046, 3070, 3086, 3104, 3132, 3168, 3182, 3184, 3207, 3208, 3811
Zero-point energy: 7.047 eV
Entropy at 298.15 K (vibrations below 60 cm^-1 counted as 60): 498.9 J/(mol K)
Rotational constants (GHz): 1.223, 0.275, 0.249

## NC(=O)[C@@H]1C=CCCC1, C7H11NO

Frequencies (harmonic, cm-1): 43, 87, 185, 243, 272, 322, 403, 441, 456, 536, 547, 619, 707, 732, 751, 827, 854, 905, 926, 948, 1004, 1026, 1062, 1084, 1105, 1119, 1157, 1183, 1259, 1281, 1309, 1342, 1358, 1370, 1386, 1392, 1433, 1480, 1496, 1505, 1615, 1695, 1758, 3017, 3032, 3042, 3062, 3065, 3091, 3112, 3148, 3169, 3600, 3740
Zero-point energy: 4.730 eV
Entropy at 298.15 K (vibrations below 60 cm^-1 counted as 60): 379.4 J/(mol K)
Rotational constants (GHz): 2.842, 1.315, 1.136

## NC(=O)[C@@H]1C=CCC[C@@H]1C(F)(F)F, C8H10F3NO

Frequencies (harmonic, cm-1): 62, 71, 88, 123, 159, 192, 234, 264, 306, 361, 393, 408, 420, 458, 526, 550, 571, 594, 625, 689, 720, 750, 786, 814, 887, 892, 948, 984, 997, 1011, 1068, 1082, 1114, 1126, 1152, 1183, 1193, 1240, 1270, 1286, 1305, 1331, 1340, 1376, 1384, 1416, 1425, 1427, 1483, 1502, 1635, 1708, 1773, 3019, 3046, 3060, 3066, 3076, 3123, 3162, 3183, 3590, 3722
Zero-point energy: 4.882 eV
Entropy at 298.15 K (vibrations below 60 cm^-1 counted as 60): 449.2 J/(mol K)
Rotational constants (GHz): 1.048, 0.789, 0.568

## NC(=O)[C@@H]1C=CCC[C@H]1C(F)F, C8H11F2NO

Frequencies (harmonic, cm-1): 45, 64, 86, 143, 156, 220, 240, 262, 268, 342, 402, 413, 450, 539, 568, 582, 606, 680, 705, 753, 774, 849, 890, 926, 965, 991, 997, 1013, 1068, 1091, 1105, 1112, 1130, 1170, 1201, 1227, 1256, 1296, 1303, 1331, 1365, 1375, 1380, 1396, 1420, 1431, 1438, 1486, 1503, 1620, 1700, 1756, 3022, 3029, 3055, 3060, 3077, 3113, 3140, 3150, 3173, 3602, 3742
Zero-point energy: 5.099 eV
Entropy at 298.15 K (vibrations below 60 cm^-1 counted as 60): 441.9 J/(mol K)
Rotational constants (GHz): 1.062, 0.899, 0.575